Bond lengths and angles (calculated, isolated molecules, atoms numbered as in the SMILES, hydrogens last):

**C=C[C@@H]1CCO[C@H]([Si](C)(C)CCO[C@@H]2CNc3c[nH]cc32)CN1**

bond	length (Å)
C1=C2	1.333
C2-C3	1.508
C3-C4	1.529
C4-C5	1.524
C5-O6	1.419
O6-C7	1.443
C7-Si8	1.904
Si8-C9	1.872
Si8-C10	1.869
Si8-C11	1.887
C11-C12	1.516
C12-O13	1.419
O13-C14	1.417
C14-C15	1.558
C15-N16	1.481
N16-C17	1.408
C17:C18	1.371
C18:N19	1.388
N19:C20	1.368
C20:C21	1.372
C7-C22	1.525
C22-N23	1.461
N23-C3	1.467
C21-C14	1.490
C21:C17	1.407

angle	value (degrees)
C1-C2-C3	126.8
C2-C3-C4	113.7
C2-C3-N23	108.5
C4-C3-N23	114.9
C3-C4-C5	114.5
C4-C5-O6	111.3
C5-O6-C7	116.4
O6-C7-Si8	107.6
O6-C7-C22	115.2
Si8-C7-C22	116.8
C7-Si8-C9	111.1
C7-Si8-C10	105.4
C7-Si8-C11	112.4
C9-Si8-C10	110.0

**C=C[C@@H]1CCO[C@@]1(Cl)N(C)C**

bond	length (Å)
C1=C2	1.333
C2-C3	1.493
C3-C4	1.538
C4-C5	1.531
C5-O6	1.435
O6-C7	1.361
C7-Cl8	1.991
C7-N9	1.385
N9-C10	1.458
N9-C11	1.454
C7-C3	1.534

angle	value (degrees)
C1-C2-C3	123.2
C2-C3-C4	111.9
C2-C3-C7	120.2
C4-C3-C7	100.9
C3-C4-C5	104.2
C4-C5-O6	106.3
C5-O6-C7	109.3
O6-C7-Cl8	105.0
O6-C7-N9	110.7
O6-C7-C3	106.1
Cl8-C7-N9	109.7
Cl8-C7-C3	105.1
N9-C7-C3	119.2
C7-N9-C10	114.8